Computed electron affinities of radicals (isolated molecules, 298.15 K, machine-learned potential, ±3 kJ/mol):

radical: anion, electron affinity (kJ/mol)
- [CH2]C(=O)c1ccc2ccc(C=C)cc2n1: C=Cc1ccc2ccc(C([CH2-])=O)nc2c1, 208
- C=Cc1ccc2ccc(C([NH])=O)cc2n1: C=Cc1ccc2ccc(C([NH-])=O)cc2n1, 309
- C=Cc1ccc2ccc(C([O])=O)cc2n1: C=Cc1ccc2ccc(C(=O)[O-])cc2n1, 362